Electron affinities of radicals (calculated, isolated molecules, 298.15 K, ±1.8 kJ/mol)

radical: anion, electron affinity (kJ/mol)
- COCC(N)C[S]: COCC(N)C[S-], 214